# Computed conformers (isolated molecules, atoms numbered as in the SMILES, hydrogens last, ±0.4 kJ/mol)

## CS(=O)(=O)[C@H]1CCC[C@H](S)O1

conformer,shape,relative energy (kJ/mol)
1,C1-S2-C5-C6 175°; C8-C9-S10-H23 165°; S2 on C5 axial; S10 on C9 equatorial,0.0
2,C1-S2-C5-C6 -174°; C8-C9-S10-H23 -35°; S2 on C5 equatorial; S10 on C9 axial,0.9
3,C1-S2-C5-C6 180°; C8-C9-S10-H23 70°; S2 on C5 axial; S10 on C9 equatorial,6.6
4,C1-S2-C5-C6 178°; C8-C9-S10-H23 164°,8.8
5,C1-S2-C5-C6 178°; C8-C9-S10-H23 -178°,17.9

## CS(=O)(=O)[C@H]1CCC[C@H]([N+](=O)[O-])O1

conformer,shape,relative energy (kJ/mol)
1,C1-S2-C5-C6 173°; C8-C9-N10-O11 -98°; S2 on C5 axial; N10 on C9 equatorial,0.0
2,C1-S2-C5-C6 -179°; C8-C9-N10-O11 -105°,4.1
3,C1-S2-C5-C6 -73°; C8-C9-N10-O11 88°,17.9

## CS(=O)(=O)[C@H]1CCC[C@@H](c2ccccc2)O1

conformer,shape,relative energy (kJ/mol)
1,C1-S2-C5-C6 -175°; C8-C9-C10-C11 82°; S2 on C5 equatorial; C10 on C9 equatorial,0.0
2,C1-S2-C5-C6 -175°; C8-C9-C10-C11 76°; S2 on C5 equatorial; C10 on C9 equatorial,0.2
3,C1-S2-C5-C6 -78°; C8-C9-C10-C11 -97°; S2 on C5 equatorial; C10 on C9 equatorial,6.1
4,C1-S2-C5-C6 175°; C8-C9-C10-C11 -112°,16.1
5,C1-S2-C5-C6 -173°; C8-C9-C10-C11 -97°,20.4

## CS[C@H]1CCC[C@H](Br)O1

conformer,shape,relative energy (kJ/mol)
1,C1-S2-C3-C4 172°; S2 on C3 equatorial; Br8 on C7 axial,0.0
2,C1-S2-C3-C4 -60°; S2 on C3 equatorial; Br8 on C7 axial,5.3
3,C1-S2-C3-C4 78°; S2 on C3 equatorial; Br8 on C7 axial,13.2
4,C1-S2-C3-C4 170°,15.2
5,C1-S2-C3-C4 180°,25.2

## CS[C@H]1CCC[C@@H](Br)O1

conformer,shape,relative energy (kJ/mol)
1,C1-S2-C3-C4 -178°; S2 on C3 axial; Br8 on C7 axial,0.0
2,C1-S2-C3-C4 176°; S2 on C3 equatorial; Br8 on C7 equatorial,3.0
3,C1-S2-C3-C4 -62°; S2 on C3 equatorial; Br8 on C7 equatorial,7.1
4,C1-S2-C3-C4 81°; S2 on C3 axial; Br8 on C7 axial,9.2
5,C1-S2-C3-C4 -31°; S2 on C3 axial; Br8 on C7 axial,14.7

## CS[C@H]1CCC[C@H](C(N)=O)O1

conformer,shape,relative energy (kJ/mol)
1,C1-S2-C3-C4 177°; C6-C7-C8-N9 -125°; C7-C8-N9-H23 179°; S2 on C3 axial; C8 on C7 equatorial,0.0
2,C1-S2-C3-C4 173°; C6-C7-C8-N9 -155°; C7-C8-N9-H23 1°; S2 on C3 equatorial; C8 on C7 axial,10.6
3,C1-S2-C3-C4 74°; C6-C7-C8-N9 -125°; C7-C8-N9-H23 -3°; S2 on C3 axial; C8 on C7 equatorial,14.0
4,C1-S2-C3-C4 174°; C6-C7-C8-N9 -127°; C7-C8-N9-H23 5°,15.8